Effects of one substituent, calculated (isolated molecules, 298.15 K, ±0.5 kcal/mol)

Bond dissociation enthalpy:

substituent: molecule; product; bond dissociation enthalpy (kcal/mol)
methylthio: CSC(=S)Cc1ccccc1; CS[C]=S + [CH2]c1ccccc1; 69.1
H: S=CCc1ccccc1; [CH]=S + [CH2]c1ccccc1; 72.8
carbamoyl: NC(=O)C(=S)Cc1ccccc1; NC(=O)[C]=S + [CH2]c1ccccc1; 75.0
trifluoromethoxy: FC(F)(F)OC(=S)Cc1ccccc1; FC(F)(F)O[C]=S + [CH2]c1ccccc1; 76.9
hydroxy: OC(=S)Cc1ccccc1; O[C]=S + [CH2]c1ccccc1; 79.0

Proton affinity:

substituent: molecule; product; proton affinity (kcal/mol)
fluoro: CC(C)CNCF; CC(C)C[NH2+]CF; 212.6
formyl: CC(C)CNCC=O; CC(C)C[NH2+]CC=O; 224.7
ethyl: CCCNCC(C)C; CCC[NH2+]CC(C)C; 230.7
isopropyl: CC(C)CNCC(C)C; CC(C)C[NH2+]CC(C)C; 231.5
aminomethyl: CC(C)CNCCN; CC(C)C[NH2+]CCN; 236.3

mercapto: CS(=O)(=O)c1cncc(S)c1; CS(=O)(=O)c1c[nH+]cc(S)c1; 213.7
hydroxy: CS(=O)(=O)c1cncc(O)c1; CS(=O)(=O)c1c[nH+]cc(O)c1; 214.8
vinyl: C=Cc1cncc(S(C)(=O)=O)c1; C=Cc1c[nH+]cc(S(C)(=O)=O)c1; 216.6
methylthio: CSc1cncc(S(C)(=O)=O)c1; CSc1c[nH+]cc(S(C)(=O)=O)c1; 217.2
hydroxymethyl: CS(=O)(=O)c1cncc(CO)c1; CS(=O)(=O)c1c[nH+]cc(CO)c1; 219.3